**Bond dissociation enthalpies, calculated (isolated molecules, 298.15 K, ±2 kJ/mol)**

C=CC(NC=CCCO)NC(C)=O

bond: radicals formed, bond dissociation enthalpy (kJ/mol)
- C-H: [CH]=CC(NC=CCCO)NC(C)=O + hydrogen atom ([H]), 469.1
- N-H: C=CC([N]C(C)=O)NC=CCCO + hydrogen atom ([H]), 460.0
- C-H: C=CC(NC=[C]CCO)NC(C)=O + hydrogen atom ([H]), 459.7
- C-H: C=[C]C(NC=CCCO)NC(C)=O + hydrogen atom ([H]), 455.9
- C-H: C=CC(N[C]=CCCO)NC(C)=O + hydrogen atom ([H]), 450.4
- O-H: C=CC(NC=CCC[O])NC(C)=O + hydrogen atom ([H]), 446.9
- C-C: [CH]=CNC(C=C)NC(C)=O + [CH2]CO, 440.8
- C-N: C=CC([NH])NC(C)=O + [CH]=CCCO, 428.6
- C-H: [CH2]C(=O)NC(C=C)NC=CCCO + hydrogen atom ([H]), 415.5
- C-N: C=CC([NH])NC=CCCO + acetyl radical (C[C]=O), 415.5
- C-O: [CH2]CC=CNC(C=C)NC(C)=O + hydroxyl radical ([OH]), 407.2
- C-H: C=CC(NC=CC[CH]O)NC(C)=O + hydrogen atom ([H]), 397.6
- C-C: vinyl radical ([CH]=C) + CC(=O)N[CH]NC=CCCO, 387.5
- C-C: C=CC(N[C]=O)NC=CCCO + methyl radical ([CH3]), 376.8
- C-H: C=CC(NC=C[CH]CO)NC(C)=O + hydrogen atom ([H]), 355.3
- N-H: C=CC([N]C=CCCO)NC(C)=O + hydrogen atom ([H]), 353.4
- C-N: C=C[CH]NC=CCCO + CC([NH])=O, 325.3
- C-H: C=C[C](NC=CCCO)NC(C)=O + hydrogen atom ([H]), 324.0
- C-C: [CH2]C=CNC(C=C)NC(C)=O + [CH2]O, 304.5
- C-N: C=C[CH]NC(C)=O + [NH]C=CCCO, 221.2

C=CC(NC=CCCl)C(F)(F)F

- C-F: C=CC(NC=CCCl)[C](F)F + fluorine atom ([F]), 532.2
- C-H: [CH]=CC(NC=CCCl)C(F)(F)F + hydrogen atom ([H]), 469.8
- C-H: C=CC(NC=[C]CCl)C(F)(F)F + hydrogen atom ([H]), 469.1
- C-H: C=[C]C(NC=CCCl)C(F)(F)F + hydrogen atom ([H]), 459.4
- C-H: C=CC(N[C]=CCCl)C(F)(F)F + hydrogen atom ([H]), 449.8
- C-N: C=CC([NH])C(F)(F)F + [CH]=CCCl, 427.0
- C-C: [CH]=CNC(C=C)C(F)(F)F + [CH2]Cl, 423.8
- C-C: vinyl radical ([CH]=C) + FC(F)(F)[CH]NC=CCCl, 381.4
- N-H: C=CC([N]C=CCCl)C(F)(F)F + hydrogen atom ([H]), 357.3
- C-H: C=CC(NC=C[CH]Cl)C(F)(F)F + hydrogen atom ([H]), 351.5
- C-H: C=C[C](NC=CCCl)C(F)(F)F + hydrogen atom ([H]), 332.8
- C-C: C=C[CH]NC=CCCl + F[C](F)F, 319.6
- C-Cl: [CH2]C=CNC(C=C)C(F)(F)F + chlorine atom ([Cl]), 283.9
- C-N: C=C[CH]C(F)(F)F + [NH]C=CCCl, 237.9

C=CC(NC=CCF)[N+](=O)[O-]

- C-H: C=[C]C(NC=CCF)[N+](=O)[O-] + hydrogen atom ([H]), 468.2
- C-H: [CH]=CC(NC=CCF)[N+](=O)[O-] + hydrogen atom ([H]), 467.4
- C-H: C=CC(NC=[C]CF)[N+](=O)[O-] + hydrogen atom ([H]), 466.2
- C-H: C=CC(N[C]=CCF)[N+](=O)[O-] + hydrogen atom ([H]), 455.3
- C-C: [CH]=CNC(C=C)[N+](=O)[O-] + [CH2]F, 432.3
- C-N: C=CC([NH])[N+](=O)[O-] + [CH]=CCF, 431.3
- C-F: [CH2]C=CNC(C=C)[N+](=O)[O-] + fluorine atom ([F]), 403.3
- N-H: C=CC([N]C=CCF)[N+](=O)[O-] + hydrogen atom ([H]), 374.5
- C-C: vinyl radical ([CH]=C) + O=[N+]([O-])[CH]NC=CCF, 354.3
- C-H: C=CC(NC=C[CH]F)[N+](=O)[O-] + hydrogen atom ([H]), 347.2
- C-H: C=C[C](NC=CCF)[N+](=O)[O-] + hydrogen atom ([H]), 324.9
- C-N: C=C[CH][N+](=O)[O-] + [NH]C=CCF, 244.4
- C-N: C=C[CH]NC=CCF + O=[N+][O-], 171.1